Geometry (calculated, gas phase, Å, at the energy minimum)

29
C13H12O3S
C -0.2435 -0.5165 1.3614
H -0.0864 0.1689 -0.6828
H 1.4453 5.0695 -0.2509
H -1.5063 -2.3742 -3.8875
C -0.2628 -1.6246 2.2058
C -0.0225 -3.0916 0.3054
C -0.7379 2.9190 1.2021
H -2.0384 -1.3119 -2.5521
H -2.0419 -3.0946 -2.3410
C -0.1523 -2.9031 1.6782
C -0.0136 -1.9720 -0.5160
H 2.9225 3.0970 -0.0217
C 0.1029 1.8234 1.3221
H 2.0618 1.0113 0.9977
C 1.0680 4.1595 0.1919
H -1.7562 2.8434 1.5543
H -0.8968 4.9501 0.5421
C -1.5485 -2.2470 -2.8079
O -0.3981 0.7032 1.9606
H -0.3560 -1.4617 3.2696
C 1.4226 1.8761 0.8900
O 0.7213 -0.9986 -2.8095
C 1.8983 3.0499 0.3189
C -0.1230 -0.6788 -0.0136
C -0.2470 4.0918 0.6371
O 0.7156 -3.4718 -2.5068
S 0.1320 -2.1858 -2.2641
H 0.0939 -4.0749 -0.1251
H -0.1529 -3.7557 2.3417

Structure: CS(=O)(=O)c1cccc(Oc2ccccc2)c1